**Calculated bonds broken and formed (gas phase, 298.15 K, bond dissociation enthalpies in kJ/mol, machine-learned potential, ±2 kJ/mol)**

CP(C)COCCC#N + chloromethane (CCl) -> methane (C) + CP(C)COCC(Cl)C#N: ΔH 3.5 kJ/mol
  broken: H-C in CP(C)COCCC#N 394.3, C-Cl in chloromethane (CCl) 349.7
  formed: H-C in methane (C) 438.0, C-Cl in CP(C)COCC(Cl)C#N 302.5